Bond lengths and angles, calculated (gas phase, atoms numbered as in the SMILES, hydrogens last):

**C=CC1=C[C@@H]1c1cccs1**

bond,length (Å)
C1=C2,1.338
C2-C3,1.436
C3=C4,1.300
C4-C5,1.505
C5-C6,1.484
C6:C7,1.369
C7:C8,1.422
C8:C9,1.365
C9:S10,1.714
C5-C3,1.505
S10:C6,1.720

angle,value (degrees)
C1-C2-C3,121.6
C2-C3-C4,153.1
C2-C3-C5,142.3
C4-C3-C5,64.4
C3-C4-C5,64.4
C4-C5-C6,119.9
C4-C5-C3,51.2
C6-C5-C3,119.4
C5-C6-C7,128.7
C5-C6-S10,120.6
C7-C6-S10,110.7
C6-C7-C8,112.9
C7-C8-C9,112.6
C8-C9-S10,111.3

**C=C[C@@H]1C=C1C#N**

bond,length (Å)
C1=C2,1.333
C2-C3,1.477
C3-C4,1.507
C4=C5,1.297
C5-C6,1.401
C6#N7,1.160
C5-C3,1.515

angle,value (degrees)
C1-C2-C3,123.4
C2-C3-C4,120.7
C2-C3-C5,120.2
C4-C3-C5,50.8
C3-C4-C5,64.9
C4-C5-C6,150.4
C4-C5-C3,64.3
C6-C5-C3,145.4
C5-C6-N7,178.3

**C=C[C@@H]1C=C1C(F)(F)F**

bond,length (Å)
C1=C2,1.333
C2-C3,1.478
C3-C4,1.517
C4=C5,1.291
C5-C6,1.475
C6-F7,1.336
C6-F8,1.334
C6-F9,1.336
C5-C3,1.503

angle,value (degrees)
C1-C2-C3,123.5
C2-C3-C4,120.4
C2-C3-C5,120.5
C4-C3-C5,50.6
C3-C4-C5,64.1
C4-C5-C6,149.2
C4-C5-C3,65.3
C6-C5-C3,145.5
C5-C6-F7,111.0
C5-C6-F8,111.7
C5-C6-F9,111.2
F7-C6-F8,107.7
F7-C6-F9,107.4
F8-C6-F9,107.7